Conformers, calculated (gas phase, atoms numbered as in the SMILES, hydrogens last, ±0.4 kJ/mol):

**NCc1ccc(OS(=O)(=O)O)cc1**

| conformer | shape | relative energy (kJ/mol) |
| --- | --- | --- |
| 1 | H14-N1-C2-C3 -67°; N1-C2-C3-C4 139°; C5-C6-O7-S8 -84°; C6-O7-S8-O9 -178°; O7-S8-O11-H20 98° | 0.0 |
| 2 | H14-N1-C2-C3 -67°; N1-C2-C3-C4 144°; C5-C6-O7-S8 101°; C6-O7-S8-O9 -177°; O7-S8-O11-H20 99° | 0.3 |
| 3 | H14-N1-C2-C3 58°; N1-C2-C3-C4 -89°; C5-C6-O7-S8 -102°; C6-O7-S8-O9 -48°; O7-S8-O11-H20 -101° | 1.9 |
| 4 | H14-N1-C2-C3 60°; N1-C2-C3-C4 -86°; C5-C6-O7-S8 102°; C6-O7-S8-O9 -178°; O7-S8-O11-H20 102° | 2.2 |
| 5 | H14-N1-C2-C3 174°; N1-C2-C3-C4 -43°; C5-C6-O7-S8 -97°; C6-O7-S8-O9 -67°; O7-S8-O11-H20 -86° | 4.2 |

**NCc1ccc([N+](=O)[O-])cc1**

| conformer | shape | relative energy (kJ/mol) |
| --- | --- | --- |
| 1 | H12-N1-C2-C3 69°; N1-C2-C3-C4 34°; C5-C6-N7-O8 -179° | 0.0 |
| 2 | H12-N1-C2-C3 -59°; N1-C2-C3-C4 89°; C5-C6-N7-O8 -180° | 2.1 |

**NCc1ccc([SiH3])cc1**

| conformer | shape | relative energy (kJ/mol) |
| --- | --- | --- |
| 1 | H10-N1-C2-C3 67°; N1-C2-C3-C4 40° | 0.0 |
| 2 | H10-N1-C2-C3 -58°; N1-C2-C3-C4 -89° | 0.3 |

**Nc1ccc(-c2ccc(OC(F)(F)F)cc2)cc1**

| conformer | shape | relative energy (kJ/mol) |
| --- | --- | --- |
| 1 | H19-N1-C2-C3 26°; C4-C5-C6-C7 -143°; C8-C9-O10-C11 -90°; C9-O10-C11-F12 -60° | 0.0 |
| 2 | H19-N1-C2-C3 26°; C4-C5-C6-C7 -142°; C8-C9-O10-C11 -4°; C9-O10-C11-F12 -59° | 2.3 |
| 3 | H19-N1-C2-C3 -155°; C4-C5-C6-C7 141°; C8-C9-O10-C11 165°; C9-O10-C11-F12 68° | 2.5 |